# Isomers, computed (isolated molecules, 298.15 K)

## C4H6N2O2 (±0.18 kcal/mol)

isomer          ΔH relative to the lowest isomer listed (kcal/mol)
CO/C(CC#N)=N/O  0.0
CO/C(CC#N)=N\O  3.2

## C7H13O3PS (±0.5 kcal/mol)

isomer                              ΔH relative to the lowest isomer listed (kcal/mol)
CP(C)CC(=O)SCCC(=O)O                0.0
CC(=O)OCSC(=O)CP(C)C                9.4
CSCC(=O)OC(=O)CP(C)C                10.5
CC(=O)OCOC(=S)CP(C)C                20.0
CP(C)CC(=O)/C=C(\O)[S@@](C)=O       41.4
CP(C)CC(=O)C(=O)C[S@@](C)=O         45.0
CP(C)[C@@H](C=O)/C=C/S(C)(=O)=O     47.1
CP(C)/C=C/C(=O)OC[S@@](C)=O         49.8
CP(C)C(=O)/C=C\[C@@H](O)[S@@](C)=O  53.8